## Bond lengths and angles of C=C[C@@H](S/C=C\NC(C)=O)c1ccc(Cl)cc1, computed (isolated molecules, atoms numbered as in the SMILES, hydrogens last)

bond	length (Å)
C1=C2	1.330
C2-C3	1.504
C3-S4	1.840
S4-C5	1.758
C5=C6	1.342
C6-N7	1.377
N7-C8	1.378
C8-C9	1.505
C8=O10	1.213
C3-C11	1.505
C11:C12	1.397
C12:C13	1.388
C13:C14	1.391
C14-Cl15	1.732
C14:C16	1.387
C16:C17	1.392
C17:C11	1.393

angle	value (degrees)
C1-C2-C3	126.7
C2-C3-S4	114.7
C2-C3-C11	113.2
S4-C3-C11	109.8
C3-S4-C5	102.1
S4-C5-C6	122.7
C5-C6-N7	124.9
C6-N7-C8	122.1
N7-C8-C9	115.1
N7-C8-O10	122.1
C9-C8-O10	122.8
C3-C11-C12	119.9
C3-C11-C17	121.2
C12-C11-C17	118.8